Conformers (calculated, isolated molecules, atoms numbered as in the SMILES, hydrogens last, ±0.1 kcal/mol)

**CC(=O)/C=C(/O)CCCl**

conformer	shape	relative energy (kcal/mol)
1	C1-C2-C4-C5 171°; C4-C5-O6-H14 -164°; C4-C5-C7-C8 91°; C5-C7-C8-Cl9 65°	0.00
2	C1-C2-C4-C5 177°; C4-C5-O6-H14 -2°; C4-C5-C7-C8 75°; C5-C7-C8-Cl9 61°	0.63
3	C1-C2-C4-C5 171°; C4-C5-O6-H14 -1°; C4-C5-C7-C8 85°; C5-C7-C8-Cl9 175°	0.73
4	C1-C2-C4-C5 -170°; C4-C5-O6-H14 -176°; C4-C5-C7-C8 -84°; C5-C7-C8-Cl9 -174°	2.43

**CC(=O)/C=C(\O)CCCl**

conformer	shape	relative energy (kcal/mol)
1	C1-C2-C4-C5 -180°; C4-C5-O6-H14 0°; C4-C5-C7-C8 124°; C5-C7-C8-Cl9 -66°; hydrogen bond O6-H···O3 1.65 Å	0.00
2	C1-C2-C4-C5 179°; C4-C5-O6-H14 0°; C4-C5-C7-C8 114°; C5-C7-C8-Cl9 180°; hydrogen bond O6-H···O3 1.65 Å	0.34
3	C1-C2-C4-C5 180°; C4-C5-O6-H14 0°; C4-C5-C7-C8 1°; C5-C7-C8-Cl9 72°; hydrogen bond O6-H···O3 1.64 Å	1.16
4	C1-C2-C4-C5 -180°; C4-C5-O6-H14 0°; C4-C5-C7-C8 3°; C5-C7-C8-Cl9 -180°; hydrogen bond O6-H···O3 1.64 Å	1.29